Proton affinities of N=CC=CCF, computed (isolated molecules, 298.15 K, from a machine-learned potential, ±1.8 kJ/mol):

ion formed,atom,proton affinity (kJ/mol)
[NH2+]=CC=CCF,N,927